Conformers (calculated, gas phase, atoms numbered as in the SMILES, hydrogens last, ±0.4 kJ/mol)

C=C[C@H](COC)C[C@@H](C#CC)C=C:

conformer: shape | energy above the lowest (kJ/mol)
1: C1-C2-C3-C4 -116°; C2-C3-C4-O5 -62°; C3-C4-O5-C6 179°; C2-C3-C7-C8 -64°; C3-C7-C8-C9 174° | 0.0
2: C1-C2-C3-C4 127°; C2-C3-C4-O5 -74°; C3-C4-O5-C6 177°; C2-C3-C7-C8 179°; C3-C7-C8-C9 56° | 1.6
3: C1-C2-C3-C4 -121°; C2-C3-C4-O5 -69°; C3-C4-O5-C6 180°; C2-C3-C7-C8 177°; C3-C7-C8-C9 54° | 2.8
4: C1-C2-C3-C4 6°; C2-C3-C4-O5 177°; C3-C4-O5-C6 -178°; C2-C3-C7-C8 -150°; C3-C7-C8-C9 64° | 5.6
5: C1-C2-C3-C4 -116°; C2-C3-C4-O5 174°; C3-C4-O5-C6 -78°; C2-C3-C7-C8 -172°; C3-C7-C8-C9 56° | 6.0

C=C[C@H](Cc1ccccc1)C[C@H](C#CC)C=C:

1: C1-C2-C3-C4 -118°; C2-C3-C4-C5 -62°; C3-C4-C5-C6 -91°; C2-C3-C11-C12 -64°; C3-C11-C12-C13 -61° | 0.0
2: C1-C2-C3-C4 -118°; C2-C3-C4-C5 -63°; C3-C4-C5-C6 -90°; C2-C3-C11-C12 -63°; C3-C11-C12-C13 -60° | 2.3
3: C1-C2-C3-C4 -122°; C2-C3-C4-C5 176°; C3-C4-C5-C6 -72°; C2-C3-C11-C12 -62°; C3-C11-C12-C13 -59° | 2.7
4: C1-C2-C3-C4 -116°; C2-C3-C4-C5 64°; C3-C4-C5-C6 -104°; C2-C3-C11-C12 -176°; C3-C11-C12-C13 179° | 5.0
5: C1-C2-C3-C4 -107°; C2-C3-C4-C5 174°; C3-C4-C5-C6 108°; C2-C3-C11-C12 -67°; C3-C11-C12-C13 73° | 7.1

C=C[C@H](C#CC)C[C@@H](C=C)NC(C)=O:

1: C1-C2-C3-C4 10°; C2-C3-C7-C8 -64°; C3-C7-C8-C9 177°; C7-C8-C9-C10 2°; C7-C8-N11-C12 108° | 0.0
2: C1-C2-C3-C4 -120°; C2-C3-C7-C8 -56°; C3-C7-C8-C9 -177°; C7-C8-C9-C10 -111°; C7-C8-N11-C12 -62° | 5.4
3: C1-C2-C3-C4 -124°; C2-C3-C7-C8 -62°; C3-C7-C8-C9 176°; C7-C8-C9-C10 -114°; C7-C8-N11-C12 154° | 7.6
4: C1-C2-C3-C4 -8°; C2-C3-C7-C8 72°; C3-C7-C8-C9 -57°; C7-C8-C9-C10 -112°; C7-C8-N11-C12 142° | 8.2
5: C1-C2-C3-C4 -125°; C2-C3-C7-C8 177°; C3-C7-C8-C9 -91°; C7-C8-C9-C10 -115°; C7-C8-N11-C12 71° | 8.4

C=C[C@H](C#CC)C[C@H](C=C)S(C)(=O)=O:

1: C1-C2-C3-C4 115°; C2-C3-C7-C8 -71°; C3-C7-C8-C9 -77°; C7-C8-C9-C10 120°; C7-C8-S11-C12 -176° | 0.0
2: C1-C2-C3-C4 125°; C2-C3-C7-C8 179°; C3-C7-C8-C9 -157°; C7-C8-C9-C10 122°; C7-C8-S11-C12 -174° | 1.5
3: C1-C2-C3-C4 -124°; C2-C3-C7-C8 -65°; C3-C7-C8-C9 -66°; C7-C8-C9-C10 141°; C7-C8-S11-C12 71° | 2.5
4: C1-C2-C3-C4 -125°; C2-C3-C7-C8 180°; C3-C7-C8-C9 -157°; C7-C8-C9-C10 -9°; C7-C8-S11-C12 68° | 2.9
5: C1-C2-C3-C4 -123°; C2-C3-C7-C8 -62°; C3-C7-C8-C9 -63°; C7-C8-C9-C10 -53°; C7-C8-S11-C12 179° | 4.6

C=C[C@H](C#CC)C[C@@H](C=C)S(C)(=O)=O:

1: C1-C2-C3-C4 -124°; C2-C3-C7-C8 -179°; C3-C7-C8-C9 66°; C7-C8-C9-C10 -119°; C7-C8-S11-C12 175° | 0.0
2: C1-C2-C3-C4 126°; C2-C3-C7-C8 -178°; C3-C7-C8-C9 65°; C7-C8-C9-C10 -119°; C7-C8-S11-C12 175° | 2.3
3: C1-C2-C3-C4 3°; C2-C3-C7-C8 -174°; C3-C7-C8-C9 68°; C7-C8-C9-C10 -118°; C7-C8-S11-C12 65° | 6.0
4: C1-C2-C3-C4 -130°; C2-C3-C7-C8 -60°; C3-C7-C8-C9 165°; C7-C8-C9-C10 8°; C7-C8-S11-C12 -61° | 7.7
5: C1-C2-C3-C4 -125°; C2-C3-C7-C8 -178°; C3-C7-C8-C9 66°; C7-C8-C9-C10 -121°; C7-C8-S11-C12 61° | 8.3

C=C[C@H](C#CC)C[C@H](C=C)[S@](C)=O:

1: C1-C2-C3-C4 3°; C2-C3-C7-C8 -177°; C3-C7-C8-C9 -174°; C7-C8-C9-C10 118°; C7-C8-S11-C12 -180° | 0.0
2: C1-C2-C3-C4 -122°; C2-C3-C7-C8 -63°; C3-C7-C8-C9 -65°; C7-C8-C9-C10 122°; C7-C8-S11-C12 -178° | 1.7
3: C1-C2-C3-C4 -123°; C2-C3-C7-C8 -65°; C3-C7-C8-C9 -74°; C7-C8-C9-C10 141°; C7-C8-S11-C12 65° | 4.5
4: C1-C2-C3-C4 -122°; C2-C3-C7-C8 -65°; C3-C7-C8-C9 -76°; C7-C8-C9-C10 -7°; C7-C8-S11-C12 59° | 5.6
5: C1-C2-C3-C4 -6°; C2-C3-C7-C8 71°; C3-C7-C8-C9 -79°; C7-C8-C9-C10 126°; C7-C8-S11-C12 -177° | 7.8